## Computed tautomers (gas phase, 298.15 K, from a machine-learned potential, ±0.02 eV)

tautomer A: tautomer B, ΔH (A to B) (eV), ΔG (A to B) (eV), B at equilibrium (%)
O=C(O)C=C(O)OC(O)=Cc1ccco1: O=C(O)CC(=O)OC(=O)Cc1ccco1, -0.873, -0.933, >99
O=C(C=C(O)O)OC(=O)Cc1ccco1: O=C(O)CC(=O)OC(=O)Cc1ccco1, -0.367, -0.396, >99
O=C(O)C=C(O)OC(=O)Cc1ccco1: O=C(O)CC(=O)OC(=O)Cc1ccco1, -0.310, -0.341, >99
O=C(C=C(O)O)OC(O)=Cc1ccco1: O=C(O)CC(=O)OC(=O)Cc1ccco1, -0.851, -0.908, >99
O=C(O)CC=C(O)OC(=O)CBr: O=C(O)CCC(=O)OC(=O)CBr, -0.728, -0.762, >99
O=C(O)CC=C(O)OC(O)=CBr: O=C(O)CCC(=O)OC(=O)CBr, -1.726, -1.761, >99
O=C(O)CCC(=O)OC(O)=CBr: O=C(O)CCC(=O)OC(=O)CBr, -0.678, -0.698, >99
O=C(CC=C(O)O)OC(O)=CBr: O=C(O)CCC(=O)OC(=O)CBr, -1.692, -1.732, >99
O=CCC(=O)OC(O)=C[SiH3]: O=CCC(=O)OC(=O)C[SiH3], -0.687, -0.708, >99
O=CC=C(O)OC(=O)C[SiH3]: O=CCC(=O)OC(=O)C[SiH3], -0.167, -0.225, >99
O=C(C=CO)OC(=O)C[SiH3]: O=CCC(=O)OC(=O)C[SiH3], 0.156, 0.085, 4
O=CC=C(O)OC(=O)Cc1ccc([N+](=O)[O-])cc1: O=CCC(=O)OC(=O)Cc1ccc([N+](=O)[O-])cc1, -0.197, -0.236, >99
O=CC=C(O)OC(O)=Cc1ccc([N+](=O)[O-])cc1: O=CCC(=O)OC(=O)Cc1ccc([N+](=O)[O-])cc1, -0.932, -0.966, >99
O=CCC(=O)OC(O)=Cc1ccc([N+](=O)[O-])cc1: O=CCC(=O)OC(=O)Cc1ccc([N+](=O)[O-])cc1, -0.605, -0.606, >99
O=C(C=CO)OC(O)=Cc1ccc([N+](=O)[O-])cc1: O=CCC(=O)OC(=O)Cc1ccc([N+](=O)[O-])cc1, -0.574, -0.610, >99
C#CC=C(O)OC(C)C: C#CCC(=O)OC(C)C, -0.749, -0.772, >99
C#CC=C(O)OC(C)Cc1ccncc1: C#CCC(=O)OC(C)Cc1ccncc1, -0.758, -0.769, >99
C#CCC(C)OC(=O)C=CO: C#CCC(C)OC(=O)CC=O, -0.155, -0.168, >99
C#CCC(C)OC(O)=COC(=C)O: C#CCC(C)OC(=O)COC(C)=O, -2.380, -2.376, >99
C#CCC(C)OC(O)=COC(C)=O: C#CCC(C)OC(=O)COC(C)=O, -1.207, -1.184, >99
C#CCC(C)OC(=O)COC(=C)O: C#CCC(C)OC(=O)COC(C)=O, -1.164, -1.214, >99
C#CCC(C)OC(O)=CS(C)=O: C#CCC(C)OC(=O)CS(C)=O, -0.691, -0.709, >99
C#CCC(C)OC(O)=CSC: C#CCC(C)OC(=O)CSC, -0.902, -0.887, >99
C#CCC=C(O)OC(C)CC(=C)C: C#CCCC(=O)OC(C)CC(=C)C, -1.169, -1.184, >99
C#CCCC(C)OC(=C)O: C#CCCC(C)OC(C)=O, -1.161, -1.173, >99